# Calculated proton affinities (isolated molecules, 298.15 K, ±0.4 kcal/mol)

## SN1CCCO1

ion formed: atom, proton affinity (kcal/mol)
S[NH+]1CCCO1: N, 209.9
[SH2+]N1CCCO1: S, 187.0

## [SiH3]N1CCCO1

[SiH3][NH+]1CCCO1: N, 220.2
[SiH3]N1CCC[OH+]1: O, 194.2

## c1cc(N2CCCO2)ccn1

c1cc(N2CCCO2)cc[nH+]1: N, 239.8
c1cc([NH+]2CCCO2)ccn1: N, 212.1
c1cc(N2CCC[OH+]2)ccn1: O, 190.3

## c1csc(N2CCCO2)c1

c1csc([NH+]2CCCO2)c1: N, 217.1

## C#CC1COO1

C#CC1CO[OH+]1: O, 178.3
C#CC1C[OH+]O1: O, 174.9

## C#CCC1COO1

C#CCC1C[OH+]O1: O, 185.8
C#CCC1CO[OH+]1: O, 185.2

## C1CC(C2COO2)C1

C1CC(C2CO[OH+]2)C1: O, 185.9
C1CC(C2C[OH+]O2)C1: O, 182.0

## C1CC1C1COO1

C1CC1C1C[OH+]O1: O, 182.6